## Tautomeric equilibria, computed (gas phase, 298.15 K, machine-learned potential, ±0.013 eV)

| tautomer A | tautomer B | ΔH (A to B) (eV) | ΔG (A to B) (eV) | B at equilibrium (%) |
| --- | --- | --- | --- | --- |
| CCC(C)(C)C=CO | CCC(C)(C)CC=O | -0.348 | -0.348 | >99 |
| C=C(C)C(C=CO)(OC)OC | C=C(C)C(CC=O)(OC)OC | -0.170 | -0.188 | >99 |
| N=c1nn[nH][nH]1 | Nc1nnn[nH]1 | -1.196 | -1.206 | >99 |
| Nc1nn[nH]n1 | Nc1nnn[nH]1 | 0.113 | 0.106 | 2 |
| N=c1[nH]nn[nH]1 | Nc1nnn[nH]1 | -0.468 | -0.453 | >99 |